# Geometry (calculated, gas phase, Å, at the energy minimum)

32
C11H17N3O
C -1.622 0.724 -1.036
N 3.677 1.648 -0.829
C -3.280 -0.949 0.045
H 1.959 -1.075 -0.065
C -2.807 -1.230 1.471
H -1.407 1.793 -1.027
C 0.867 0.653 -0.733
C -2.995 0.485 -0.407
H -3.746 0.796 -1.134
H -1.097 -1.410 2.737
C 5.447 0.676 -0.358
H -0.936 0.857 1.550
H 6.487 0.499 -0.149
H -3.124 1.144 0.455
C 3.401 0.347 -0.656
H -3.231 -2.176 1.814
O 0.972 1.846 -0.937
H -4.357 -1.121 0.011
C -0.516 -0.075 1.164
C -0.451 -0.003 -0.376
H 1.990 -0.776 -1.778
N 4.509 -0.309 -0.355
H -3.223 -0.453 2.120
C 2.058 -0.280 -0.804
C -1.297 -1.285 1.671
H -0.899 -2.177 1.178
H 3.015 2.379 -1.026
H -2.835 -1.666 -0.652
N 4.993 1.884 -0.636
H -0.400 -1.034 -0.739
H 0.499 -0.139 1.566
H -1.651 0.426 -2.086

Structure: O=C(Cc1ncn[nH]1)C1CCCCCC1

30
C9H14N6O
H 3.613 -1.393 -1.869
H 1.895 -2.528 -0.716
C -2.743 3.772 1.566
C -0.065 -1.345 0.417
H 0.124 1.129 1.430
C 1.889 -0.650 -2.777
O -2.354 -0.751 0.560
H 2.162 -1.297 -3.610
H -0.798 0.424 2.714
N -3.753 2.967 1.295
H 1.948 0.381 -3.121
H -3.639 0.910 1.066
N -1.541 3.158 1.739
C -1.212 -0.466 0.859
N 2.816 -0.829 -1.614
C 0.678 -0.770 -0.775
H 0.856 0.296 -0.593
H -2.875 4.837 1.639
H -0.291 -0.319 -2.702
C -0.869 0.760 1.676
C 2.018 -1.441 -0.586
N -3.151 1.757 1.305
H 2.580 -0.250 0.931
H -0.473 -2.331 0.190
N 2.328 -1.228 0.818
H 1.033 -2.309 1.874
N 1.022 -1.392 1.451
C -1.841 1.883 1.562
H 0.186 -2.004 -2.471
C 0.457 -0.970 -2.258

Structure: O=C(Cc1ncn[nH]1)[C@@H]1NN[C@@H]2NCC[C@H]21

34
C14H14N4O2
N -0.033 -3.364 0.387
H -1.294 -2.156 -3.008
O 1.257 1.766 2.590
H -1.638 -4.622 -0.180
N 1.098 4.177 -0.119
C 2.395 4.462 -0.152
H 3.671 2.646 2.210
C -0.076 -1.088 1.180
C -0.958 0.620 -0.069
C -1.269 2.072 -0.216
H -1.057 2.633 1.846
H 0.545 1.210 2.196
C 0.687 3.291 0.795
O -1.891 2.466 -1.179
C -1.416 -2.612 -2.026
H 0.433 -1.388 2.090
C -0.589 -3.888 -1.908
H -0.013 -5.289 -0.368
C -0.395 -2.049 0.211
C 1.603 2.679 1.655
C 2.932 3.074 1.545
H -1.312 3.967 0.691
H -1.798 0.128 -1.963
C -1.311 -0.266 -1.082
H 0.444 -3.691 -2.198
N -0.350 0.203 1.051
C -0.795 3.028 0.865
C -1.040 -1.618 -0.960
H 2.714 5.177 -0.897
H 0.179 -3.636 1.331
H -2.477 -2.856 -1.923
N 3.342 3.967 0.647
H -0.981 -4.658 -2.570
C -0.608 -4.384 -0.472

Structure: O=C(Cc1ncncc1O)c1cc2c(cn1)NCCC2

25
C9H12N2O2
H 0.124 2.712 -1.644
C 1.965 1.577 -1.225
C -0.179 -1.416 1.894
H -0.156 -1.217 2.963
H 0.104 -2.453 1.715
H 0.391 -1.245 -0.707
O -2.253 -0.184 1.796
H 0.341 1.246 -2.601
N -2.163 -1.930 0.453
H 2.260 -0.471 -1.830
N -3.470 -0.206 1.104
H 2.152 2.168 -0.327
C 0.782 -0.328 -0.263
H 2.648 1.916 -2.002
H 2.961 -0.115 -0.249
H -0.344 1.449 0.352
C 0.495 1.689 -1.615
C 2.119 0.090 -0.906
C -3.350 -1.250 0.338
C -1.545 -1.228 1.352
H -1.190 0.493 -0.857
C -0.208 0.847 -0.549
H -4.142 -1.542 -0.329
O 1.769 -0.064 1.906
C 0.889 -0.539 1.228

Structure: O=C(Cc1ncno1)C1CCCC1

20
C8H6N4O2
C -1.397 2.921 2.894
C -0.835 2.085 1.091
C 1.008 -3.113 -2.207
C -0.641 1.090 0.010
H -0.346 1.584 -0.915
N -1.486 1.795 2.271
O -0.764 3.880 2.221
O 1.117 0.182 1.365
H -1.768 3.173 3.871
N 1.793 -3.063 -1.130
C 0.616 -1.068 -0.568
C 0.036 -2.152 -2.466
H -0.588 -2.213 -3.347
H 2.209 -1.954 0.572
C 1.591 -2.032 -0.311
H 1.157 -3.943 -2.885
C 0.428 0.079 0.377
N -0.389 3.305 1.001
N -0.169 -1.122 -1.646
H -1.572 0.564 -0.198

Structure: O=C(Cc1ncon1)c1cnccn1

22
C7H3ClF3N5O2S
H 1.729 0.098 1.297
C 0.993 0.585 -0.652
N 2.710 3.703 -1.795
N 1.959 2.615 0.294
S 2.698 3.971 -0.192
O 0.625 -0.030 -1.624
F -3.544 -1.400 1.277
N 0.855 -2.311 1.369
H -1.695 -3.746 0.429
Cl 1.969 1.920 -3.565
H 0.154 0.843 1.281
C 0.775 0.105 0.771
C -1.003 -1.737 0.351
C 1.687 1.899 -0.788
N -0.994 -3.055 0.635
C 0.186 -1.255 0.823
F -3.895 -0.082 -0.390
N 0.141 -3.396 1.253
F -2.469 0.450 1.133
C 2.128 2.540 -1.990
O -2.031 -1.164 -0.341
C -2.978 -0.553 0.423

Structure: O=C(Cc1nn[nH]c1OC(F)(F)F)c1nsnc1Cl